Reaction energies, calculated (gas phase, 298.15 K, ±0.03 eV)

reaction: type; reaction enthalpy (eV); Gibbs energy of reaction (eV)
- CCc1ncccc1N + chlorine (ClCl) -> CCc1nccc(Cl)c1N + hydrogen chloride (Cl): chlorination of the aromatic ring; -1.334; -1.307
- CCc1ncccc1N + chlorine (ClCl) -> CC(Cl)c1ncccc1N + hydrogen chloride (Cl): chlorination of a saturated carbon; -1.375; -1.330
- methylsulfonylcyclopentane (CS(=O)(=O)C1CCCC1) + chlorine (ClCl) -> CS(=O)(=O)C1CCCC1Cl + hydrogen chloride (Cl): chlorination of a saturated carbon; -1.318; -1.289
- methylsulfonylcyclopentane (CS(=O)(=O)C1CCCC1) + chlorine (ClCl) -> CS(=O)(=O)C1(Cl)CCCC1 + hydrogen chloride (Cl): chlorination of a saturated carbon; -1.218; -1.200
- C=CC(=O)OCS + hydrogen ([H][H]) -> CCC(=O)OCS: hydrogenation of the C=C bond; -1.332; -0.973
- C=CC(=O)OCS + hydrogen bromide (Br) -> CC(Br)C(=O)OCS: addition of hydrogen bromide to the C=C bond; -0.658; -0.198
- CSc1cnc[nH]1 + hydrogen peroxide (OO) -> CS(=O)c1cnc[nH]1 + water (O): oxidation of the sulfur atom with hydrogen peroxide; -2.225; -2.160
- CSc1cnc[nH]1 + nitric acid (O[N+](=O)[O-]) -> CSc1[nH]cnc1[N+](=O)[O-] + water (O): nitration of the aromatic ring with nitric acid; -1.248; -1.174
- C#Cc1cocc1N + nitric acid (O[N+](=O)[O-]) -> C#Cc1c(N)coc1[N+](=O)[O-] + water (O): nitration of the aromatic ring with nitric acid; -1.039; -0.983
- C#Cc1cocc1N + chlorine (ClCl) -> C#Cc1coc(Cl)c1N + hydrogen chloride (Cl): chlorination of the aromatic ring; -1.179; -1.162
- N#Cc1cccc(Cc2ccccc2)n1 + nitric acid (O[N+](=O)[O-]) -> N#Cc1cccc(Cc2ccc([N+](=O)[O-])cc2)n1 + water (O): nitration of the aromatic ring with nitric acid; -1.320; -1.248
- N#Cc1cccc(Cc2ccccc2)n1 + methane (C) -> hydrogen cyanide (C#N) + Cc1cccc(Cc2ccccc2)n1: exchange of groups with methane; 0.226; 0.174